Enthalpies of isomers, calculated (gas phase, 298.15 K):

C7H18Si (±0.016 eV)

isomer	enthalpy above the lowest of these (eV)
CC[C@H](C)[Si](C)(C)C	0.000
CCC[SiH2]C(C)(C)C	0.919

C14H26N2O (±0.03 eV)

isomer	enthalpy above the lowest of these (eV)
CN(C)[C@H]1CC[C@]23CCCC[C@H]2NCO[C@H]3C1	0.000
C1CC[C@H](C[C@H]2CNC[C@H]3CNCC[C@H]32)OC1	0.119
C1CC[C@H](CCCN2CC[C@H]3NCC[C@H]32)OC1	0.318
CO[C@H]1CCC[C@@H]2CN[C@H]3C[C@H](N(C)C)C[C@@]231	0.511
N[C@H]1CC[C@H]2CC[C@H]2[C@@H](O[C@H]2CCCCN2)C1	0.558
CN(C)[C@H]1CC[C@H]2[C@@H]1C[C@H]1CCCC[C@]12NO	1.347

C12H11N3O (±0.03 eV)

isomer	enthalpy above the lowest of these (eV)
CC(=O)Nc1ncc(-c2ccccc2)cn1	0.000
CO/C(CC#N)=N/Cc1ccc(C#N)cc1	1.812
O/N=C/c1ccc2nc3c(cc2c1)NCC3	1.927
C/C(=N\c1ccco1)c1cnnc2c1CC2	3.830
CC(C)c1coc(C#Cc2nccnn2)c1	4.269

C14H15ClS (±0.011 eV)

isomer	enthalpy above the lowest of these (eV)
C=C[C@H](S/C=C/c1ccc(Cl)cc1)C(=C)C	0.000
C=C[C@H](S/C=C\c1ccc(Cl)cc1)C(=C)C	0.013